Isomers (calculated, isolated molecules, 298.15 K, ±1.3 kJ/mol)

C9H16N4O4S

isomer: ΔH relative to the lowest isomer listed (kJ/mol)
C=CC[C@H](COC)[C@@H](n1cnnn1)S(=O)(=O)CO: 1.6
C=CC[C@H](COC)[C@H](n1cnnn1)S(=O)(=O)CO: 0.0

C17H21N3O2

O[C@H](c1ccco1)[C@H]1CCC[C@H]2NCCc3cncnc3[C@@H]12: 33.3
O[C@H](c1ccco1)[C@H]1CCC[C@@H]2NCCc3cncnc3[C@@H]12: 31.9
O[C@H](c1ccco1)[C@H]1CCC[C@H]2NCCc3cncnc3[C@H]12: 20.2
O[C@H](c1ccco1)[C@H]1CCC[C@@H]2NCCc3cncnc3[C@H]12: 0.0

C4H3NO2

O=Cc1ccno1: 2.5
O=Cc1ccon1: 0.0

C5H7ClO2

C=C[C@H](Cl)O/C=C/O: 16.5
C=C[C@H](Cl)O/C=C\O: 0.0